**Conformers (computed, isolated molecules, atoms numbered as in the SMILES, hydrogens last, ±0.004 eV)**

CC(C)C[C@H](N)CN(C)C

conformer	shape	ΔE (eV)
1	C1-C2-C4-C5 -59°; C2-C4-C5-N6 -57°; C4-C5-N6-H21 -169°; C4-C5-C7-N8 -180°; C5-C7-N8-C9 76°	0.000
2	C1-C2-C4-C5 57°; C2-C4-C5-N6 -178°; C4-C5-N6-H21 -49°; C4-C5-C7-N8 174°; C5-C7-N8-C9 -168°	0.054
3	C1-C2-C4-C5 -63°; C2-C4-C5-N6 -62°; C4-C5-N6-H21 64°; C4-C5-C7-N8 -54°; C5-C7-N8-C9 172°	0.093
4	C1-C2-C4-C5 177°; C2-C4-C5-N6 -61°; C4-C5-N6-H21 -63°; C4-C5-C7-N8 65°; C5-C7-N8-C9 -107°	0.128
5	C1-C2-C4-C5 60°; C2-C4-C5-N6 179°; C4-C5-N6-H21 174°; C4-C5-C7-N8 42°; C5-C7-N8-C9 -164°	0.133

CC[C@H](N)CC(C)(C)C

conformer	shape	ΔE (eV)
1	C1-C2-C3-N4 -59°; C2-C3-N4-H16 55°; C2-C3-C5-C6 -173°; C3-C5-C6-C7 43°	0.000
2	C1-C2-C3-N4 -167°; C2-C3-N4-H16 63°; C2-C3-C5-C6 -146°; C3-C5-C6-C7 -53°	0.001
3	C1-C2-C3-N4 -165°; C2-C3-N4-H16 -65°; C2-C3-C5-C6 -158°; C3-C5-C6-C7 -64°	0.026
4	C1-C2-C3-N4 66°; C2-C3-N4-H16 49°; C2-C3-C5-C6 -159°; C3-C5-C6-C7 -68°	0.036
5	C1-C2-C3-N4 -67°; C2-C3-N4-H16 -67°; C2-C3-C5-C6 -95°; C3-C5-C6-C7 175°	0.041

CC[C@H](N)CC(N)=O

conformer	shape	ΔE (eV)
1	C1-C2-C3-N4 -180°; C2-C3-N4-H15 50°; C2-C3-C5-C6 49°; C3-C5-C6-N7 55°; C5-C6-N7-H19 -172°; hydrogen bond N7-H···N4 2.10 Å	0.000
2	C1-C2-C3-N4 -59°; C2-C3-N4-H15 61°; C2-C3-C5-C6 -164°; C3-C5-C6-N7 -40°; C5-C6-N7-H19 179°; hydrogen bond N7-H···N4 2.05 Å	0.015
3	C1-C2-C3-N4 -169°; C2-C3-N4-H15 58°; C2-C3-C5-C6 -164°; C3-C5-C6-N7 -40°; C5-C6-N7-H19 179°; hydrogen bond N7-H···N4 2.06 Å	0.030
4	C1-C2-C3-N4 -63°; C2-C3-N4-H15 57°; C2-C3-C5-C6 -175°; C3-C5-C6-N7 -178°; C5-C6-N7-H19 174°; hydrogen bond N4-H···O8 2.27 Å	0.055
5	C1-C2-C3-N4 -64°; C2-C3-N4-H15 -67°; C2-C3-C5-C6 -177°; C3-C5-C6-N7 -165°; C5-C6-N7-H19 -8°	0.094

CC[C@H](N)CCN

conformer	shape	ΔE (eV)
1	C1-C2-C3-N4 -60°; C2-C3-N4-H14 -175°; C2-C3-C5-C6 -168°; C3-C5-C6-N7 -68°; C5-C6-N7-H20 -61°; hydrogen bond N4-H···N7 2.18 Å	0.000
2	C1-C2-C3-N4 64°; C2-C3-N4-H14 62°; C2-C3-C5-C6 -164°; C3-C5-C6-N7 -67°; C5-C6-N7-H20 -63°; hydrogen bond N4-H···N7 2.22 Å	0.028
3	C1-C2-C3-N4 -177°; C2-C3-N4-H14 -61°; C2-C3-C5-C6 52°; C3-C5-C6-N7 60°; C5-C6-N7-H20 177°; hydrogen bond N4-H···N7 2.27 Å	0.042
4	C1-C2-C3-N4 -60°; C2-C3-N4-H14 -51°; C2-C3-C5-C6 -166°; C3-C5-C6-N7 68°; C5-C6-N7-H20 73°	0.045
5	C1-C2-C3-N4 -61°; C2-C3-N4-H14 -59°; C2-C3-C5-C6 -173°; C3-C5-C6-N7 178°; C5-C6-N7-H20 -67°	0.058

CC[C@H](N)CF

conformer	shape	ΔE (eV)
1	C1-C2-C3-N4 -63°; C2-C3-N4-H13 68°; C2-C3-C5-F6 -178°	0.000
2	C1-C2-C3-N4 -175°; C2-C3-N4-H13 -179°; C2-C3-C5-F6 -180°	0.025
3	C1-C2-C3-N4 -62°; C2-C3-N4-H13 -62°; C2-C3-C5-F6 64°	0.038
4	C1-C2-C3-N4 -176°; C2-C3-N4-H13 52°; C2-C3-C5-F6 60°	0.040
5	C1-C2-C3-N4 62°; C2-C3-N4-H13 64°; C2-C3-C5-F6 -174°	0.042